Computed acidities (isolated molecules, 298.15 K, ±0.5 kcal/mol)

CC(=O)c1csc(C(C)(C)C)n1:

| ion formed | atom | deprotonation enthalpy (kcal/mol) |
| --- | --- | --- |
| [CH2-]C(=O)c1csc(C(C)(C)C)n1 | C | 362.6 |

CC(=O)COCc1ccncc1:

| ion formed | atom | deprotonation enthalpy (kcal/mol) |
| --- | --- | --- |
| CC(=O)[CH-]OCc1ccncc1 | C | 356.1 |
| [CH2-]C(=O)COCc1ccncc1 | C | 357.0 |

CC(C)CNC(=O)c1cccc(C(=O)O)c1:

| ion formed | atom | deprotonation enthalpy (kcal/mol) |
| --- | --- | --- |
| CC(C)CNC(=O)c1cccc(C(=O)[O-])c1 | O | 334.1 |
| CC(C)C[N-]C(=O)c1cccc(C(=O)O)c1 | N | 347.8 |

O=C(O)C1CN([N+](=O)[O-])CCO1:

| ion formed | atom | deprotonation enthalpy (kcal/mol) |
| --- | --- | --- |
| O=C([O-])C1CN([N+](=O)[O-])CCO1 | O | 330.6 |
| O=C(O)[C-]1CN([N+](=O)[O-])CCO1 | C | 354.5 |

CP(C)C1CCN1:

| ion formed | atom | deprotonation enthalpy (kcal/mol) |
| --- | --- | --- |
| CP(C)C1CC[N-]1 | N | 384.1 |

O=C(O)C(Br)CO:

| ion formed | atom | deprotonation enthalpy (kcal/mol) |
| --- | --- | --- |
| O=C([O-])C(Br)CO | O | 326.6 |
| O=C(O)[C-](Br)CO | C | 353.2 |

CN(C)c1cccc(C(=O)NCC(=O)O)c1:

| ion formed | atom | deprotonation enthalpy (kcal/mol) |
| --- | --- | --- |
| CN(C)c1cccc(C(=O)NCC(=O)[O-])c1 | O | 331.5 |
| CN(C)c1cccc(C(=O)[N-]CC(=O)O)c1 | N | 335.7 |
| CN(C)c1cccc(C(=O)N[CH-]C(=O)O)c1 | C | 354.9 |

CP(C)OCc1ccn[nH]1:

| ion formed | atom | deprotonation enthalpy (kcal/mol) |
| --- | --- | --- |
| CP(C)OCc1ccn[n-]1 | N | 344.8 |

CN(C)COC(=O)c1cccc(C(=O)O)c1:

| ion formed | atom | deprotonation enthalpy (kcal/mol) |
| --- | --- | --- |
| CN(C)COC(=O)c1cccc(C(=O)[O-])c1 | O | 335.6 |

COC(=O)C1C=CCCC1:

| ion formed | atom | deprotonation enthalpy (kcal/mol) |
| --- | --- | --- |
| COC(=O)[C-]1C=CCCC1 | C | 358.0 |